Geometry of CC(=O)[C@]1(C#N)c2cnc3ncccc3c2C[C@H](O)[C@H]1CCO, C17H17N3O3 (calculated, isolated molecules, Å, at the energy minimum)

40
C17H17N3O3
C -1.275 0.547 -2.825
H 5.895 0.138 0.715
C 2.803 2.098 -0.365
O -3.068 -2.151 2.072
C 2.615 0.791 0.148
H -1.691 -0.432 -3.066
H -1.553 1.239 -3.614
H -3.514 -1.878 2.875
N 1.763 2.875 -0.775
C -1.244 -0.964 -0.138
H 6.033 2.446 -0.199
H 3.667 -0.935 0.938
C -1.851 1.223 0.915
C 4.993 0.655 0.424
H 1.431 -1.871 0.098
H -0.719 -1.325 -1.029
H -0.737 -0.867 1.950
C 0.271 1.050 -0.225
H -0.193 0.453 -2.764
C 0.566 2.357 -0.696
C 3.763 0.068 0.548
H 1.621 -1.240 1.721
C -3.589 -1.397 0.973
N -2.321 1.721 1.848
C -1.886 1.022 -1.531
H -0.253 2.994 -1.018
C 5.068 1.965 -0.096
O -0.495 -2.802 1.282
N 4.029 2.670 -0.480
H -2.541 -2.631 -0.398
C -1.181 0.584 -0.228
C 1.059 -1.114 0.795
H -4.569 -1.790 0.693
H -3.709 -0.354 1.256
C -2.656 -1.562 -0.212
H -3.171 -1.154 -1.085
H -1.350 -2.946 1.705
C 1.295 0.258 0.231
C -0.403 -1.413 1.061
O -2.905 1.667 -1.501

Rotational constants (GHz): 0.485, 0.191, 0.159